Computed conformers (gas phase, atoms numbered as in the SMILES, hydrogens last, machine-learned potential, ±0.4 kJ/mol)

O=C(Nc1nccnc1O/C=N/O)c1cn[nH]c1:

conformer: shape | energy above the lowest (kJ/mol)
1: O1-C2-N3-C4 4°; C2-N3-C4-N5 127°; N8-C9-O10-C11 -21°; C9-O10-C11-N12 155°; C11-N12-O13-H23 179° | 0.0
2: O1-C2-N3-C4 -1°; C2-N3-C4-N5 -12°; N8-C9-O10-C11 2°; C9-O10-C11-N12 -175°; C11-N12-O13-H23 -180° | 3.0
3: O1-C2-N3-C4 148°; C2-N3-C4-N5 0°; N8-C9-O10-C11 -1°; C9-O10-C11-N12 -178°; C11-N12-O13-H23 -180° | 5.7
4: O1-C2-N3-C4 -1°; C2-N3-C4-N5 -4°; N8-C9-O10-C11 4°; C9-O10-C11-N12 -176°; C11-N12-O13-H23 -179° | 7.1

O=C(Nc1nccnn1)[C@@H]1CCCO1:

1: O1-C2-N3-C4 -1°; C2-N3-C4-N5 8°; O1-C2-C10-C11 -58°; hydrogen bond N3-H···O14 2.04 Å | 0.0
2: O1-C2-N3-C4 0°; C2-N3-C4-N5 13°; O1-C2-C10-C11 -66°; hydrogen bond N3-H···O14 2.06 Å | 1.7
3: O1-C2-N3-C4 -2°; C2-N3-C4-N5 -168°; O1-C2-C10-C11 -57°; hydrogen bond N3-H···O14 2.04 Å | 5.2
4: O1-C2-N3-C4 180°; C2-N3-C4-N5 -175°; O1-C2-C10-C11 94° | 8.0
5: O1-C2-N3-C4 -179°; C2-N3-C4-N5 -174°; O1-C2-C10-C11 96° | 8.7

O=C(Nc1nccnn1)N[C@@H]1CC[C@@H]2NCC[C@@H]21:

1: O1-C2-N3-C4 -178°; C2-N3-C4-N5 180°; O1-C2-N10-C11 1°; C2-N10-C11-C12 -166°; hydrogen bond N10-H···N9 1.95 Å | 0.0
2: O1-C2-N3-C4 -178°; C2-N3-C4-N5 180°; O1-C2-N10-C11 0°; C2-N10-C11-C12 -109°; hydrogen bond N10-H···N9 1.89 Å | 3.1
3: O1-C2-N3-C4 -179°; C2-N3-C4-N5 -1°; O1-C2-N10-C11 1°; C2-N10-C11-C12 -168°; hydrogen bond N10-H···N5 1.97 Å | 4.9
4: O1-C2-N3-C4 178°; C2-N3-C4-N5 1°; O1-C2-N10-C11 -1°; C2-N10-C11-C12 -77°; hydrogen bond N10-H···N5 1.96 Å | 8.0